Calculated geometry and vibrations (gas phase, Å, at the energy minimum)

CC(C)c1cccc(CCC(=O)O)c1, C12H16O2:

30
CC(C)c1cccc(CCC(=O)O)c1
H -0.123 -2.805 -3.301
H 2.396 -0.543 3.508
C -1.344 0.607 -0.275
H -0.213 3.783 -0.663
H 2.726 1.108 1.687
H -2.145 2.355 -1.236
C -1.313 1.944 -0.677
C 0.840 2.222 0.368
H 1.685 2.851 0.616
C 1.989 0.311 1.559
H 2.996 -0.494 -0.188
C -0.271 0.099 0.452
C 1.547 -0.153 2.946
C -0.228 2.747 -0.355
O -0.775 -2.095 -3.356
C 2.653 -0.831 0.790
C -1.252 -1.925 -2.106
H -3.249 -1.365 -2.382
C -2.328 -0.874 -2.057
H 1.107 0.668 3.511
C 0.832 0.892 0.780
H 0.803 -0.946 2.869
H 1.953 -1.652 0.635
H 3.510 -1.217 1.342
C -2.500 -0.277 -0.662
H -2.102 -0.105 -2.794
O -0.863 -2.579 -1.173
H -3.423 0.303 -0.648
H -2.608 -1.088 0.058
H -0.297 -0.941 0.753

Vibrational wavenumbers, cm⁻¹: 24, 34, 45, 66, 115, 146, 164, 226, 236, 262, 298, 304, 331, 369, 446, 468, 489, 522, 548, 566, 614, 650, 674, 716, 723, 805, 818, 857, 916, 921, 928, 934, 974, 974, 985, 990, 1017, 1055, 1094, 1109, 1142, 1154, 1168, 1186, 1206, 1216, 1244, 1266, 1311, 1327, 1346, 1352, 1369, 1386, 1402, 1421, 1425, 1468, 1480, 1490, 1493, 1498, 1509, 1513, 1528, 1636, 1656, 1814, 3031, 3031, 3033, 3047, 3060, 3103, 3106, 3110, 3113, 3116, 3116, 3164, 3172, 3180, 3195, 3768
Zero-point energy: 674.5 kJ/mol
Entropy at 298.15 K (vibrations below 60 cm^-1 counted as 60): 494.7 J/(mol K)
Rotational constants (GHz): 0.922, 0.472, 0.371

O=C(Cc1cccs1)NCOC(F)(F)F, C8H8F3NO2S:

23
O=C(Cc1cccs1)NCOC(F)(F)F
H 2.622 -0.730 2.915
F -1.578 -2.014 0.719
C -2.222 0.072 -0.915
H -2.549 0.599 -1.802
H 1.949 0.207 -1.896
C -2.581 -2.123 -0.172
C 1.781 0.887 0.106
C 2.338 0.023 2.196
H -0.440 0.157 0.206
S 1.726 2.263 1.138
C 1.424 0.984 -1.341
O -2.416 -1.326 -1.230
C 2.158 1.338 2.512
H 2.267 1.813 3.473
O -0.458 1.048 -2.810
N -0.862 0.392 -0.676
C 2.120 -0.235 0.814
H 2.214 -1.208 0.356
C -0.051 0.818 -1.691
F -2.634 -3.373 -0.584
H -2.834 0.327 -0.055
F -3.704 -1.855 0.506
H 1.732 1.936 -1.772

Vibrational wavenumbers, cm⁻¹: 14, 28, 30, 50, 60, 86, 119, 198, 242, 276, 325, 347, 408, 445, 495, 508, 541, 576, 600, 614, 628, 648, 661, 699, 714, 746, 766, 839, 853, 870, 883, 920, 938, 1042, 1062, 1098, 1128, 1150, 1156, 1180, 1223, 1230, 1285, 1292, 1323, 1327, 1354, 1396, 1446, 1459, 1480, 1504, 1557, 1578, 1769, 3066, 3110, 3118, 3194, 3207, 3227, 3256, 3624
Zero-point energy: 424.5 kJ/mol
Entropy at 298.15 K (vibrations below 60 cm^-1 counted as 60): 507.0 J/(mol K)
Rotational constants (GHz): 0.859, 0.296, 0.249

CN(CCN)C(=O)CC#N, C6H11N3O:

21
CN(CCN)C(=O)CC#N
C 1.818 -0.545 -1.181
H -3.147 -0.298 0.286
H 2.472 -0.783 -0.339
H 0.195 -1.424 -2.062
N -2.673 1.935 2.462
H 1.454 0.840 1.624
H 1.765 1.526 -0.589
H -0.171 0.577 2.219
C -2.228 -0.040 0.804
C 1.065 0.752 -0.906
H 2.463 -0.369 -2.048
C 0.539 0.276 1.455
O -1.565 0.324 -1.450
C -2.487 1.062 1.727
H 0.761 -0.788 1.554
H -1.893 -0.906 1.374
N 0.052 0.596 0.125
H 1.355 -2.488 -1.623
H 0.557 1.090 -1.805
N 0.875 -1.645 -1.343
C -1.208 0.310 -0.283

Vibrational wavenumbers, cm⁻¹: 56, 67, 100, 115, 141, 164, 210, 284, 320, 339, 364, 392, 432, 470, 561, 584, 708, 762, 831, 905, 916, 951, 964, 1040, 1056, 1112, 1135, 1147, 1187, 1244, 1283, 1289, 1310, 1351, 1402, 1432, 1452, 1468, 1481, 1487, 1512, 1523, 1540, 1657, 1734, 2298, 2998, 3030, 3059, 3065, 3075, 3113, 3142, 3147, 3157, 3501, 3596
Zero-point energy: 464.5 kJ/mol
Entropy at 298.15 K (vibrations below 60 cm^-1 counted as 60): 433.9 J/(mol K)
Rotational constants (GHz): 2.586, 0.825, 0.733

Clc1ccc([C@@H]2CC[C@@H]2Oc2ccccc2)cc1, C16H15ClO:

33
Clc1ccc([C@@H]2CC[C@@H]2Oc2ccccc2)cc1
C -1.794 2.395 -0.930
H -3.677 1.263 -1.074
C -0.086 0.033 2.260
C 1.974 -0.710 3.289
C 0.591 -0.748 3.197
C -2.646 1.198 -1.411
C -0.335 -1.768 -0.643
C 2.691 0.127 2.434
H -0.832 -2.139 0.244
C 1.340 -2.032 -2.330
H 2.571 1.556 0.824
H 3.769 0.165 2.492
O 0.084 1.660 0.455
C 2.032 0.909 1.500
H 2.490 -1.322 4.013
C -1.812 0.246 -0.513
H -0.972 2.616 -1.608
H -2.398 -0.420 0.118
C -0.070 -0.094 -2.332
H -2.305 3.319 -0.672
H -2.637 0.981 -2.476
C -0.734 -0.549 -1.192
H 0.023 -1.391 3.854
H -1.857 1.704 1.148
C 0.640 0.861 1.410
C -1.297 1.529 0.226
H 1.476 -0.466 -3.784
H 0.995 -3.457 -0.768
H -1.162 -0.023 2.199
Cl 2.631 -2.947 -3.034
C 0.694 -2.515 -1.202
H -0.351 0.844 -2.789
C 0.964 -0.826 -2.904

Vibrational wavenumbers, cm⁻¹: 10, 21, 56, 66, 105, 139, 164, 195, 239, 270, 317, 321, 358, 391, 415, 420, 436, 499, 518, 577, 602, 619, 639, 655, 697, 703, 742, 763, 767, 789, 831, 836, 837, 842, 899, 908, 952, 962, 976, 978, 986, 996, 1008, 1016, 1035, 1046, 1062, 1100, 1121, 1124, 1130, 1147, 1170, 1192, 1201, 1203, 1224, 1251, 1268, 1272, 1274, 1287, 1311, 1329, 1333, 1358, 1371, 1388, 1440, 1487, 1491, 1506, 1532, 1533, 1619, 1637, 1646, 1652, 3037, 3074, 3081, 3084, 3130, 3146, 3181, 3182, 3190, 3192, 3204, 3211, 3211, 3212, 3216
Zero-point energy: 703.5 kJ/mol
Entropy at 298.15 K (vibrations below 60 cm^-1 counted as 60): 515.9 J/(mol K)
Rotational constants (GHz): 0.459, 0.321, 0.221